Conformers, calculated (isolated molecules, atoms numbered as in the SMILES, hydrogens last, machine-learned potential, ±0.1 kcal/mol)

O=[N+]([O-])[C@@H](c1ccccc1)[C@H]1CO1:

conformer: shape | relative energy (kcal/mol)
1: O1-N2-C4-C5 95°; N2-C4-C5-C6 60°; N2-C4-C11-C12 85° | 0.00
2: O1-N2-C4-C5 89°; N2-C4-C5-C6 60°; N2-C4-C11-C12 -160° | 0.45
3: O1-N2-C4-C5 121°; N2-C4-C5-C6 -102°; N2-C4-C11-C12 -29° | 0.94

O=[N+]([O-])[C@@H](c1ccccc1)c1ccc(Cl)cc1:

1: O1-N2-C4-C5 96°; N2-C4-C5-C6 33°; N2-C4-C11-C12 92° | 0.00
2: O1-N2-C4-C5 -63°; N2-C4-C5-C6 155°; N2-C4-C11-C12 108° | 0.03
3: O1-N2-C4-C5 108°; N2-C4-C5-C6 68°; N2-C4-C11-C12 37° | 0.04

O=[N+]([O-])C(c1ccccc1)c1ccccc1:

1: O1-N2-C4-C5 59°; N2-C4-C5-C6 -150°; N2-C4-C11-C12 70° | 0.00
2: O1-N2-C4-C5 -45°; N2-C4-C5-C6 88°; N2-C4-C11-C12 148° | 0.00
3: O1-N2-C4-C5 82°; N2-C4-C5-C6 158°; N2-C4-C11-C12 85° | 0.03